Tautomers (computed, gas phase, 298.15 K, machine-learned potential, ±2 kJ/mol):

tautomer A	tautomer B	ΔH (A to B) (kJ/mol)	ΔG (A to B) (kJ/mol)
CN1CCN(C(N)=O)CC1	CN1CCN(C(=N)O)CC1	76	76
COC(=O)N1CCN(C(N)=O)CC1	COC(=O)N1CCN(C(=N)O)CC1	63	63
COC(=O)N1CCN(NC(C)=O)CC1	COC(=O)N1CCN(N=C(C)O)CC1	17	20
COC(=O)N1CCN(NC(C)=O)CC1	C=C(O)NN1CCN(C(=O)OC)CC1	89	92
COC(=O)N1CCN(OC(C)=O)CC1	C=C(O)ON1CCN(C(=O)OC)CC1	95	98
CON1CCN(C(N)=O)CC1	CON1CCN(C(=N)O)CC1	61	61
CON1CCN(NC(C)=O)CC1	C=C(O)NN1CCN(OC)CC1	102	106
CON1CCN(NC(C)=O)CC1	CON1CCN(N=C(C)O)CC1	17	20
CSN1CCN(C(N)=O)CC1	CSN1CCN(C(=N)O)CC1	63	62
CSN1CCN(NC(C)=O)CC1	CSN1CCN(N=C(C)O)CC1	13	17
CSN1CCN(NC(C)=O)CC1	C=C(O)NN1CCN(SC)CC1	93	99
CSN1CCN(OC(C)=O)CC1	C=C(O)ON1CCN(SC)CC1	92	97
NC(=O)N1CCN(Br)CC1	N=C(O)N1CCN(Br)CC1	63	62
NC(=O)N1CCN(C2CC2)CC1	N=C(O)N1CCN(C2CC2)CC1	73	73
NC(=O)N1CCN(C=O)CC1	N=C(O)N1CCN(C=O)CC1	64	64